Conformers, calculated (gas phase, atoms numbered as in the SMILES, hydrogens last, machine-learned potential, ±0.4 kJ/mol):

C[C@H]1C[C@H](N(C)C)[C@@H](C)[C@]1(Cl)C(C)(C)C

conformer	shape	relative energy (kJ/mol)
1	C3-C4-N5-C6 57°; C8-C10-C12-C13 48°	0.00
2	C3-C4-N5-C6 -62°; C8-C10-C12-C13 77°	1.67
3	C3-C4-N5-C6 -57°; C8-C10-C12-C13 165°	3.67
4	C3-C4-N5-C6 152°; C8-C10-C12-C13 -65°	7.72

C[C@H]1C[C@H](N(C)C)[C@@H](C)[C@@]1(Cl)C(C)(C)C

conformer	shape	relative energy (kJ/mol)
1	C3-C4-N5-C6 73°; C8-C10-C12-C13 -62°	0.00
2	C3-C4-N5-C6 178°; C8-C10-C12-C13 -61°	1.78
3	C3-C4-N5-C6 73°; C8-C10-C12-C13 178°	2.05
4	C3-C4-N5-C6 156°; C8-C10-C12-C13 62°	8.43
5	C3-C4-N5-C6 -166°; C8-C10-C12-C13 -180°	8.70

COC(=O)[C@@H]1CC[C@H](C(C)C)CC1

conformer	shape	relative energy (kJ/mol)
1	C1-O2-C3-O4 0°; O2-C3-C5-C6 -49°; C7-C8-C9-C10 69°; C3 on C5 axial; C9 on C8 equatorial	0.00
2	C1-O2-C3-O4 0°; O2-C3-C5-C6 -49°; C7-C8-C9-C10 57°; C3 on C5 axial; C9 on C8 equatorial	0.11
3	C1-O2-C3-O4 0°; O2-C3-C5-C6 -51°; C7-C8-C9-C10 -65°; C3 on C5 axial; C9 on C8 equatorial	0.26

COC(=O)[C@@H]1CC[C@@H](C(C)C)CC1

conformer	shape	relative energy (kJ/mol)
1	C1-O2-C3-O4 0°; O2-C3-C5-C6 -162°; C7-C8-C9-C10 59°; C3 on C5 equatorial; C9 on C8 equatorial	0.00
2	C1-O2-C3-O4 -1°; O2-C3-C5-C6 -70°; C7-C8-C9-C10 -65°; C3 on C5 equatorial; C9 on C8 equatorial	0.13
3	C1-O2-C3-O4 0°; O2-C3-C5-C6 62°; C7-C8-C9-C10 -66°; C3 on C5 equatorial; C9 on C8 equatorial	2.53
4	C1-O2-C3-O4 -1°; O2-C3-C5-C6 -66°; C7-C8-C9-C10 -179°	22.42
5	C1-O2-C3-O4 -2°; O2-C3-C5-C6 -71°; C7-C8-C9-C10 -169°	22.80

NNc1cncnc1F

conformer	shape	relative energy (kJ/mol)
1	H10-N1-N2-C3 -37°; N1-N2-C3-C4 -23°	0.00
2	H10-N1-N2-C3 145°; N1-N2-C3-C4 -23°	0.00
3	H10-N1-N2-C3 -32°; N1-N2-C3-C4 131°	7.97
4	H10-N1-N2-C3 -94°; N1-N2-C3-C4 125°	16.45

14
NNc1cncnc1F conformer 1, 0.00 kJ/mol
N 2.01 1.51 0.28
N 0.68 1.49 -0.17
C -0.04 0.31 -0.11
C 0.51 -0.96 -0.06
N -0.25 -2.07 -0.05
C -1.55 -1.90 -0.10
N -2.20 -0.72 -0.14
C -1.44 0.33 -0.14
F -2.04 1.52 -0.18
H 2.13 0.92 1.10
H 2.61 1.17 -0.45
H 0.17 2.31 0.13
H 1.58 -1.10 -0.03
H -2.17 -2.79 -0.09

14
NNc1cncnc1F conformer 2, 0.00 kJ/mol
N 0.36 -0.36 2.36
N -0.62 -0.49 1.35
C -0.22 -0.04 0.09
C 0.79 0.88 -0.15
N 1.08 1.33 -1.38
C 0.36 0.84 -2.37
N -0.63 -0.06 -2.26
C -0.89 -0.46 -1.06
F -1.86 -1.36 -0.90
H -0.11 -0.15 3.23
H 0.88 -1.22 2.47
H -1.10 -1.37 1.31
H 1.38 1.26 0.68
H 0.58 1.19 -3.37

14
NNc1cncnc1F conformer 3, 7.97 kJ/mol
N 1.10 0.46 -2.23
N -0.12 0.69 -1.53
C -0.23 0.21 -0.22
C -0.67 1.00 0.84
N -0.85 0.53 2.08
C -0.55 -0.75 2.27
N -0.12 -1.61 1.33
C 0.02 -1.12 0.13
F 0.42 -1.97 -0.81
H 1.88 0.46 -1.58
H 1.04 -0.46 -2.64
H -0.35 1.67 -1.59
H -0.89 2.04 0.68
H -0.68 -1.15 3.26

14
NNc1cncnc1F conformer 4, 16.45 kJ/mol
N -1.90 -0.86 1.15
N -0.49 -0.76 1.30
C 0.13 -0.13 0.22
C 0.96 0.97 0.36
N 1.62 1.53 -0.66
C 1.42 0.97 -1.85
N 0.66 -0.10 -2.11
C 0.05 -0.63 -1.08
F -0.67 -1.71 -1.32
H -2.37 -0.08 1.59
H -2.21 -1.71 1.59
H -0.22 -0.34 2.18
H 1.09 1.43 1.33
H 1.93 1.41 -2.69

c1n[nH]nc1OC[C@H]1CO[C@H]2CCc3[nH]nnc3C[C@H]2C1

conformer	shape	relative energy (kJ/mol)
1	N4-C5-O6-C7 1°; C5-O6-C7-C8 179°; O6-C7-C8-C9 63°; C7 on C8 equatorial; C12 on C11 axial; C19 on C20 equatorial	0.00
2	N4-C5-O6-C7 -1°; C5-O6-C7-C8 -179°; O6-C7-C8-C9 -62°; C7 on C8 equatorial; C12 on C11 axial; C19 on C20 equatorial	0.70
3	N4-C5-O6-C7 -1°; C5-O6-C7-C8 179°; O6-C7-C8-C9 176°; C7 on C8 equatorial; C12 on C11 axial; C19 on C20 equatorial	1.82
4	N4-C5-O6-C7 -1°; C5-O6-C7-C8 -178°; O6-C7-C8-C9 67°	3.18
5	N4-C5-O6-C7 -4°; C5-O6-C7-C8 -79°; O6-C7-C8-C9 179°; C7 on C8 equatorial; C12 on C11 axial; C19 on C20 equatorial	3.44